**Geometry, calculated (gas phase, Å, at the energy minimum)**

20
C5H12N2O
N -1.331 -0.360 -1.116
H -1.069 2.354 0.737
N 0.103 0.591 0.577
C -0.545 -1.028 -1.866
H 1.051 -2.388 -2.273
C 0.712 -1.763 -1.450
H 0.700 -0.462 2.284
H -1.924 0.056 0.822
H -0.797 -1.041 -2.924
H 1.267 1.210 2.193
H -0.423 0.875 2.618
H 0.489 -2.424 -0.604
H 0.650 2.592 0.349
H -0.460 1.977 -0.887
H 1.394 -0.238 -0.498
C -1.023 -0.301 0.307
C 0.424 0.551 1.997
C -0.215 1.957 0.171
O 1.764 -0.871 -1.144
H -0.767 -1.285 0.708
SMILES: CN(C)C/N=C\CO